Reaction energies, computed (isolated molecules, 298.15 K, from a machine-learned potential, ±2 kJ/mol)

reaction	ΔH (kJ/mol)
N#CC1=CC(N)C1 + hydrogen ([H][H]) = N#CC1CC(N)C1	-136.4
N#CC1=CC(N)C1 + hydrogen bromide (Br) = N#CC1CC(N)C1Br	-83.4
N#CC1=CC(N)C1 + water (O) = N#CC1CC(N)C1O	-66.5
N#CC1=CC(N)C1 + methane (C) = hydrogen cyanide (C#N) + CC1=CC(N)C1	38.6
N#CC1=CC(c2ccncc2)C1 + nitric acid (O[N+](=O)[O-]) = N#CC1=CC(c2ccnc([N+](=O)[O-])c2)C1 + water (O)	-118.3
N#CC1=CC(c2ccncc2)C1 + hydrogen ([H][H]) = N#CC1CC(c2ccncc2)C1	-133.4
N#CC1=CC(c2ccncc2)C1 + chlorine (ClCl) = N#CC1=CC(c2ccncc2)C1Cl + hydrogen chloride (Cl)	-119.6
N#CC1=CC(c2ccncc2)C1 + bromine (BrBr) = N#CC1(Br)CC(c2ccncc2)C1Br	-111.2
N#CC1=CCC1 + hydrogen chloride (Cl) = N#CC1CCC1Cl	-72.8
N#CC1=CCC1 + methane (C) = hydrogen cyanide (C#N) + CC1=CCC1	35.7
N#CC1=CCC1 + bromine (BrBr) = N#CC1(Br)CCC1Br	-108.8
N#CC1=CCC1 + water (O) = N#CC1CCC1O	-59.9
N#CC1C=CC1 + hydrogen ([H][H]) = cyanocyclobutane (N#CC1CCC1)	-141.0
N#CC1C=CC1 + bromine (BrBr) = N#CC1CC(Br)C1Br	-135.6
N#CC1C=CC1 + methane (C) = hydrogen cyanide (C#N) + CC1C=CC1	37.2
N#CC1C=CC1 + chlorine (ClCl) = N#CC1C=CC1Cl + hydrogen chloride (Cl)	-121.0